## Bond dissociation enthalpy by substituent, computed (gas phase, 298.15 K, ±2 kJ/mol)

substituent: molecule, product, bond dissociation enthalpy (kJ/mol)
carboxy: Nc1ccc(CCC(=O)O)cc1, [CH2]c1ccc(N)cc1 + [CH2]C(=O)O, 306.6
hydroxy: Nc1ccc(CCO)cc1, [CH2]c1ccc(N)cc1 + [CH2]O, 312.9
oxiranyl: Nc1ccc(CCC2CO2)cc1, [CH2]c1ccc(N)cc1 + [CH2]C1CO1, 312.9
H: CCc1ccc(N)cc1, [CH3] + [CH2]c1ccc(N)cc1, 319.3
aminomethyl: NCCCc1ccc(N)cc1, [CH2]CN + [CH2]c1ccc(N)cc1, 321.2
acetoxy: CC(=O)OCCc1ccc(N)cc1, [CH2]OC(C)=O + [CH2]c1ccc(N)cc1, 321.9
methylsulfinyl: CS(=O)CCc1ccc(N)cc1, [CH2]S(C)=O + [CH2]c1ccc(N)cc1, 324.1

ethyl: CCCC(=O)N(C)Cc1ccc(N)cc1, CCCC(=O)N(C)[CH]c1ccc(N)cc1 + [H], 353.7
H: CC(=O)N(C)Cc1ccc(N)cc1, CC(=O)N(C)[CH]c1ccc(N)cc1 + [H], 354.5
amino: CN(Cc1ccc(N)cc1)C(=O)CN, CN([CH]c1ccc(N)cc1)C(=O)CN + [H], 354.8
mercapto: CN(Cc1ccc(N)cc1)C(=O)CS, CN([CH]c1ccc(N)cc1)C(=O)CS + [H], 355.4
vinyl: C=CCC(=O)N(C)Cc1ccc(N)cc1, C=CCC(=O)N(C)[CH]c1ccc(N)cc1 + [H], 357.0
chloro: CN(Cc1ccc(N)cc1)C(=O)CCl, CN([CH]c1ccc(N)cc1)C(=O)CCl + [H], 357.2
nitro: CN(Cc1ccc(N)cc1)C(=O)C[N+](=O)[O-], CN([CH]c1ccc(N)cc1)C(=O)C[N+](=O)[O-] + [H], 357.4